Calculated reaction thermochemistry (gas phase, 298.15 K, from a machine-learned potential, ±0.03 eV)

| reaction | reaction enthalpy (eV) | ΔG (eV) |
| --- | --- | --- |
| CC(=O)Nc1nc(C(=O)Oc2[nH]c(C#N)nc2O)no1 + water, O -> CC(=O)Nc1nc(C(=O)O)no1 + N#Cc1nc(O)c(O)[nH]1 | -0.085 | -0.202 |
| CC(=O)Nc1nc(C(=O)Oc2[nH]c(C#N)nc2O)no1 + water, O -> CC(=O)Nc1nc(C(=O)Oc2[nH]c(C(N)=O)nc2O)no1 | -1.173 | -0.688 |
| CC(=O)Nc1nc(C(=O)Oc2[nH]c(C#N)nc2O)no1 + chlorine, ClCl -> N#Cc1nc(O)c(OC(=O)c2noc(NC(=O)CCl)n2)[nH]1 + hydrogen chloride, Cl | -0.991 | -0.965 |
| CC(=O)Nc1nc(C(=O)Oc2[nH]c(C#N)nc2O)no1 + methane, C -> ethane, CC + N#Cc1nc(O)c(OC(=O)c2noc(NC=O)n2)[nH]1 | 0.412 | 0.367 |
| CC(=O)Nc1nc(C(=O)Oc2[nH]c(C#N)nc2O)no1 + water, O -> acetic acid, CC(=O)O + N#Cc1nc(O)c(OC(=O)c2noc(N)n2)[nH]1 | -0.162 | -0.260 |
| ClCCc1ccncc1 + chlorine, ClCl -> ClCCc1ccnc(Cl)c1 + hydrogen chloride, Cl | -1.330 | -1.304 |
| ClCCc1ccncc1 -> C=Cc1ccncc1 + hydrogen chloride, Cl | 0.555 | 0.106 |
| ClCCc1ccncc1 + chlorine, ClCl -> ClC(Cl)Cc1ccncc1 + hydrogen chloride, Cl | -1.164 | -1.121 |
| ClCCc1ccncc1 + methane, C -> CCc1ccncc1 + chloromethane, CCl | 0.179 | 0.126 |
| ClCCc1ccncc1 + nitric acid, O[N+](=O)[O-] -> O=[N+]([O-])c1cc(CCCl)ccn1 + water, O | -1.247 | -1.164 |
| ClCCc1ccncc1 + water, O -> OCCc1ccncc1 + hydrogen chloride, Cl | 0.226 | 0.264 |
| ClCCc1ccncc1 + methane, C -> chloroethane, CCCl + Cc1ccncc1 | 0.084 | -0.018 |
| ClCCc1ccncc1 + chlorine, ClCl -> ClCC(Cl)c1ccncc1 + hydrogen chloride, Cl | -1.210 | -1.167 |
| CC(C)(C)CC=C=CC(F)(F)F + 1,3-butadiene, C=CC=C -> CC(C)(C)CC=C1CC=CCC1C(F)(F)F | -2.286 | -1.613 |
| CC(C)(C)CC=C=CC(F)(F)F + hydrogen chloride, Cl -> CC(C)(C)CCC(Cl)=CC(F)(F)F | -1.027 | -0.539 |
| CC(C)(C)CC=C=CC(F)(F)F + hydrogen, [H][H] -> CC(C)(C)CC=CCC(F)(F)F | -1.865 | -1.480 |
| CC(C)(C)CC=C=CC(F)(F)F + bromine, BrBr -> CC(C)(C)CC=C(Br)C(Br)C(F)(F)F | -1.497 | -0.965 |
| CC(C)(C)CC=C=CC(F)(F)F + chlorine, ClCl -> CC(C)(C)C(Cl)C=C=CC(F)(F)F + hydrogen chloride, Cl | -1.264 | -1.232 |
| CC(C)(C)CC=C=CC(F)(F)F + 1,3-butadiene, C=CC=C -> CC(C)(C)CC1CC=CCC1=CC(F)(F)F | -2.126 | -1.440 |
| CC(C)(C)CC=C=CC(F)(F)F + hydrogen chloride, Cl -> CC(C)(C)CC=CC(Cl)C(F)(F)F | -1.033 | -0.555 |
| CC(C)(C)CC=C=CC(F)(F)F + hydrogen bromide, Br -> CC(C)(C)CC=CC(Br)C(F)(F)F | -1.130 | -0.650 |